## Isomers of C5H8O2S, calculated (gas phase, 298.15 K, from a machine-learned potential, ±0.008 eV)

isomer: ΔH relative to the lowest isomer listed (eV)
- O=C[C@@H]1C[C@@H](S)CO1: 0.021
- O=C[C@@H]1C[C@H](S)CO1: 0.000